# Computed reaction enthalpies from bond strengths (isolated molecules, 298.15 K, bond dissociation enthalpies in kcal/mol, ±0.6 kcal/mol)

C#CC(CCc1ccccc1)CCS(C)(=O)=O + hydrogen bromide, Br -> CS(=O)(=O)CCC(Br)CCc1ccccc1 + acetylene, C#C
Broken: C-C in C#CC(CCc1ccccc1)CCS(C)(=O)=O 122.8, Br-H in hydrogen bromide, Br 87.2
Formed: C-Br in CS(=O)(=O)CCC(Br)CCc1ccccc1 70.7, C-H in acetylene, C#C 133.2
ΔH = 210.0 - 203.9 = 6.1 kcal/mol

CC(=O)OCC(O)C[N+](=O)[O-] + hydrogen chloride, Cl -> CC(=O)OCCl + O=[N+]([O-])CCO
Broken: C-C in CC(=O)OCC(O)C[N+](=O)[O-] 84.6, Cl-H in hydrogen chloride, Cl 103.0
Formed: C-Cl in CC(=O)OCCl 80.9, C-H in O=[N+]([O-])CCO 94.5
ΔH = 187.6 - 175.4 = 12.2 kcal/mol